Computed conformers (isolated molecules, atoms numbered as in the SMILES, hydrogens last, ±0.4 kJ/mol)

NC[C@H]1CCCC[C@@H]1C(F)(F)F:

| conformer | shape | energy above the lowest (kJ/mol) |
| --- | --- | --- |
| 1 | H13-N1-C2-C3 -89°; N1-C2-C3-C4 -68°; C7-C8-C9-F10 167°; C2 on C3 equatorial; C9 on C8 equatorial | 0.00 |
| 2 | H13-N1-C2-C3 54°; N1-C2-C3-C4 -68°; C7-C8-C9-F10 166°; C2 on C3 equatorial; C9 on C8 equatorial | 3.33 |
| 3 | H13-N1-C2-C3 -80°; N1-C2-C3-C4 56°; C7-C8-C9-F10 46°; C2 on C3 equatorial; C9 on C8 equatorial | 4.78 |
| 4 | H13-N1-C2-C3 -67°; N1-C2-C3-C4 175°; C7-C8-C9-F10 -65°; C2 on C3 axial; C9 on C8 axial | 6.04 |
| 5 | H13-N1-C2-C3 59°; N1-C2-C3-C4 56°; C7-C8-C9-F10 43°; C2 on C3 equatorial; C9 on C8 equatorial | 7.18 |

NC[C@H]1CCCC[C@H]1C1CC1:

| conformer | shape | energy above the lowest (kJ/mol) |
| --- | --- | --- |
| 1 | H12-N1-C2-C3 -56°; N1-C2-C3-C4 171°; C7-C8-C9-C10 -141°; C2 on C3 equatorial; C9 on C8 axial | 0.00 |
| 2 | H12-N1-C2-C3 67°; N1-C2-C3-C4 63°; C7-C8-C9-C10 -144°; C2 on C3 equatorial; C9 on C8 axial | 0.00 |
| 3 | H12-N1-C2-C3 73°; N1-C2-C3-C4 171°; C7-C8-C9-C10 -141°; C2 on C3 equatorial; C9 on C8 axial | 0.27 |
| 4 | H12-N1-C2-C3 -55°; N1-C2-C3-C4 -50°; C7-C8-C9-C10 -73°; C2 on C3 equatorial; C9 on C8 axial | 4.23 |
| 5 | H12-N1-C2-C3 169°; N1-C2-C3-C4 -48°; C7-C8-C9-C10 -141°; C2 on C3 equatorial; C9 on C8 axial | 4.36 |

NC[C@H]1CCCC[C@H]1Cc1ccccc1:

| conformer | shape | energy above the lowest (kJ/mol) |
| --- | --- | --- |
| 1 | H16-N1-C2-C3 -180°; N1-C2-C3-C4 -177°; C7-C8-C9-C10 -60°; C8-C9-C10-C11 108°; C2 on C3 equatorial; C9 on C8 axial | 0.00 |
| 2 | H16-N1-C2-C3 68°; N1-C2-C3-C4 68°; C7-C8-C9-C10 -59°; C8-C9-C10-C11 107°; C2 on C3 equatorial; C9 on C8 axial | 2.74 |
| 3 | H16-N1-C2-C3 78°; N1-C2-C3-C4 175°; C7-C8-C9-C10 -149°; C8-C9-C10-C11 -121°; C2 on C3 equatorial; C9 on C8 axial | 2.91 |
| 4 | H16-N1-C2-C3 -75°; N1-C2-C3-C4 56°; C7-C8-C9-C10 -178°; C8-C9-C10-C11 -119°; C2 on C3 axial; C9 on C8 equatorial | 5.38 |
| 5 | H16-N1-C2-C3 -65°; N1-C2-C3-C4 150°; C7-C8-C9-C10 -63°; C8-C9-C10-C11 -73°; C2 on C3 axial; C9 on C8 equatorial | 8.46 |

NC[C@H]1CCCC[C@H]1Cl:

| conformer | shape | energy above the lowest (kJ/mol) |
| --- | --- | --- |
| 1 | H10-N1-C2-C3 82°; N1-C2-C3-C4 -177°; C2 on C3 equatorial; Cl9 on C8 axial | 0.00 |
| 2 | H10-N1-C2-C3 -53°; N1-C2-C3-C4 -179°; C2 on C3 equatorial; Cl9 on C8 axial | 2.83 |
| 3 | H10-N1-C2-C3 73°; N1-C2-C3-C4 66°; C2 on C3 equatorial; Cl9 on C8 axial | 4.82 |
| 4 | H10-N1-C2-C3 -67°; N1-C2-C3-C4 65°; C2 on C3 equatorial; Cl9 on C8 axial | 6.43 |
| 5 | H10-N1-C2-C3 -173°; N1-C2-C3-C4 65°; C2 on C3 axial; Cl9 on C8 equatorial | 10.53 |

NC[C@H]1CCCC[C@@H]1Cl:

| conformer | shape | energy above the lowest (kJ/mol) |
| --- | --- | --- |
| 1 | H10-N1-C2-C3 -83°; N1-C2-C3-C4 -70°; C2 on C3 equatorial; Cl9 on C8 equatorial | 0.00 |
| 2 | H10-N1-C2-C3 53°; N1-C2-C3-C4 -69°; C2 on C3 equatorial; Cl9 on C8 equatorial | 3.27 |
| 3 | H10-N1-C2-C3 -78°; N1-C2-C3-C4 60°; C2 on C3 equatorial; Cl9 on C8 equatorial | 3.39 |
| 4 | H10-N1-C2-C3 60°; N1-C2-C3-C4 62°; C2 on C3 equatorial; Cl9 on C8 equatorial | 4.80 |
| 5 | H10-N1-C2-C3 -66°; N1-C2-C3-C4 175°; C2 on C3 axial; Cl9 on C8 axial | 6.94 |

NC[C@H]1CCCC[C@H]1O:

| conformer | shape | energy above the lowest (kJ/mol) |
| --- | --- | --- |
| 1 | H10-N1-C2-C3 -170°; N1-C2-C3-C4 -63°; C7-C8-O9-H24 162°; C2 on C3 equatorial; O9 on C8 axial; hydrogen bond O9-H···N1 1.94 Å | 0.00 |
| 2 | H10-N1-C2-C3 175°; N1-C2-C3-C4 173°; C7-C8-O9-H24 90°; C2 on C3 axial; O9 on C8 equatorial; hydrogen bond O9-H···N1 1.93 Å | 6.84 |
| 3 | H10-N1-C2-C3 -62°; N1-C2-C3-C4 -164°; C7-C8-O9-H24 -164°; C2 on C3 equatorial; O9 on C8 axial | 8.50 |
| 4 | H10-N1-C2-C3 -53°; N1-C2-C3-C4 180°; C7-C8-O9-H24 -53°; C2 on C3 equatorial; O9 on C8 axial | 14.24 |
| 5 | H10-N1-C2-C3 -73°; N1-C2-C3-C4 66°; C7-C8-O9-H24 -56°; C2 on C3 equatorial; O9 on C8 axial | 16.36 |